## Conformers of C=C[C@@H](N/C=C\c1ccc([N+](=O)[O-])cc1)C(F)F, calculated (gas phase, atoms numbered as in the SMILES, hydrogens last, machine-learned potential, ±0.4 kJ/mol)

{"conformer": "1", "shape": "C1-C2-C3-N4 -15°; C2-C3-N4-C5 -69°; C3-N4-C5-C6 -156°; C5-C6-C7-C8 151°; C9-C10-N11-O12 179°", "relative_energy_kj_per_mol": 0.00}
{"conformer": "2", "shape": "C1-C2-C3-N4 9°; C2-C3-N4-C5 -159°; C3-N4-C5-C6 -160°; C5-C6-C7-C8 147°; C9-C10-N11-O12 -180°", "relative_energy_kj_per_mol": 0.00}
{"conformer": "3", "shape": "C1-C2-C3-N4 -17°; C2-C3-N4-C5 -155°; C3-N4-C5-C6 158°; C5-C6-C7-C8 31°; C9-C10-N11-O12 -3°", "relative_energy_kj_per_mol": 2.72}
{"conformer": "4", "shape": "C1-C2-C3-N4 17°; C2-C3-N4-C5 67°; C3-N4-C5-C6 149°; C5-C6-C7-C8 -42°; C9-C10-N11-O12 -179°", "relative_energy_kj_per_mol": 3.72}